Bond dissociation enthalpies (calculated, isolated molecules, 298.15 K, some bonds left out, from a machine-learned potential, ±2 kJ/mol)

COCC#CCN(C)C

bond: radicals formed, bond dissociation enthalpy (kJ/mol)
- C-O: [CH3] (methyl radical) + CN(C)CC#CC[O], 354
- C-O: C[O] (methoxy radical) + [CH2]C#CCN(C)C, 302
- C-C: [CH2]OC + [C]#CCN(C)C, 495
- C-C: [C]#CCOC + [CH2]N(C)C, 485
- C-N: [CH2]C#CCOC + C[N]C, 284
- C-N: C[N]CC#CCOC + [CH3] (methyl radical), 338
- C-H: [CH2]OCC#CCN(C)C + [H] (hydrogen atom), 405
- C-H: CO[CH]C#CCN(C)C + [H] (hydrogen atom), 353
- C-H: COCC#C[CH]N(C)C + [H] (hydrogen atom), 337
- C-H: [CH2]N(C)CC#CCOC + [H] (hydrogen atom), 390

COOCSC

- C-O: [CH3] (methyl radical) + CSCO[O], 285
- O-O: C[O] (methoxy radical) + CSC[O], 155
- C-O: CO[O] + [CH2]SC, 259
- C-S: COOC[S] + [CH3] (methyl radical), 310
- C-H: [CH2]SCOOC + [H] (hydrogen atom), 395

C[Si](C)(C)[SiH2]Cc1ccc(F)cc1

- C-Si: [CH3] (methyl radical) + C[Si](C)[SiH2]Cc1ccc(F)cc1, 370
- Si-Si: C[Si](C)C + Fc1ccc(C[SiH2])cc1, 338
- C-Si: C[Si](C)(C)[SiH2] + [CH2]c1ccc(F)cc1, 305
- C-C: [CH2][SiH2][Si](C)(C)C + Fc1cc[c]cc1, 429
- C-F: C[Si](C)(C)[SiH2]Cc1cc[c]cc1 + [F] (fluorine atom), 529
- C-H: [CH2][Si](C)(C)[SiH2]Cc1ccc(F)cc1 + [H] (hydrogen atom), 419
- Si-H: C[Si](C)(C)[SiH]Cc1ccc(F)cc1 + [H] (hydrogen atom), 372
- C-H: C[Si](C)(C)[SiH2][CH]c1ccc(F)cc1 + [H] (hydrogen atom), 369
- C-H: C[Si](C)(C)[SiH2]Cc1[c]cc(F)cc1 + [H] (hydrogen atom), 471
- C-H: C[Si](C)(C)[SiH2]Cc1c[c]c(F)cc1 + [H] (hydrogen atom), 481

CS(=O)(=O)c1cnc(C(F)(F)F)nc1

- C-S: [CH3] (methyl radical) + O=[S](=O)c1cnc(C(F)(F)F)nc1, 306
- C-S: C[S](=O)=O + FC(F)(F)c1nc[c]cn1, 337
- C-C: CS(=O)(=O)c1cn[c]nc1 + F[C](F)F, 429
- C-F: CS(=O)(=O)c1cnc([C](F)F)nc1 + [F] (fluorine atom), 484
- C-H: [CH2]S(=O)(=O)c1cnc(C(F)(F)F)nc1 + [H] (hydrogen atom), 438
- C-H: CS(=O)(=O)c1[c]nc(C(F)(F)F)nc1 + [H] (hydrogen atom), 455

CCCC(=O)c1cccc(C2CC2)c1

- C-C: [CH3] (methyl radical) + [CH2]CC(=O)c1cccc(C2CC2)c1, 375
- C-C: [CH2]C (ethyl radical) + [CH2]C(=O)c1cccc(C2CC2)c1, 349
- C-C: [CH2]CC + O=[C]c1cccc(C2CC2)c1, 352
- C-C: CCC[C]=O + [c]1cccc(C2CC2)c1, 410
- C-C: CCCC(=O)c1c[c]ccc1 + [CH]1CC1, 472
- C-H: [CH2]CCC(=O)c1cccc(C2CC2)c1 + [H] (hydrogen atom), 425
- C-H: C[CH]CC(=O)c1cccc(C2CC2)c1 + [H] (hydrogen atom), 416
- C-H: CC[CH]C(=O)c1cccc(C2CC2)c1 + [H] (hydrogen atom), 384
- C-H: CCCC(=O)c1[c]ccc(C2CC2)c1 + [H] (hydrogen atom), 469
- C-H: CCCC(=O)c1c[c]cc(C2CC2)c1 + [H] (hydrogen atom), 471
- C-H: CCCC(=O)c1cc[c]c(C2CC2)c1 + [H] (hydrogen atom), 470
- C-H: CCCC(=O)c1cccc([C]2CC2)c1 + [H] (hydrogen atom), 410
- C-H: CCCC(=O)c1cccc(C2[CH]C2)c1 + [H] (hydrogen atom), 453
- C-H: CCCC(=O)c1[c]c(C2CC2)ccc1 + [H] (hydrogen atom), 468

CCCc1ccncc1CC

- C-C: [CH3] (methyl radical) + [CH2]Cc1ccncc1CC, 376
- C-C: [CH2]C (ethyl radical) + [CH2]c1ccncc1CC, 325
- C-C: [CH2]CC + CCc1[c]ccnc1, 428
- C-C: CCCc1[c]cncc1 + [CH2]C (ethyl radical), 428
- C-C: [CH2]c1cnccc1CCC + [CH3] (methyl radical), 324
- C-H: [CH2]CCc1ccncc1CC + [H] (hydrogen atom), 425
- C-H: C[CH]Cc1ccncc1CC + [H] (hydrogen atom), 414
- C-H: CC[CH]c1ccncc1CC + [H] (hydrogen atom), 370
- C-H: CCCc1[c]cncc1CC + [H] (hydrogen atom), 471
- C-H: CCCc1c[c]ncc1CC + [H] (hydrogen atom), 449
- C-H: CCCc1ccn[c]c1CC + [H] (hydrogen atom), 447
- C-H: C[CH]c1cnccc1CCC + [H] (hydrogen atom), 368
- C-H: [CH2]Cc1cnccc1CCC + [H] (hydrogen atom), 424

O=C1CCC(C2CC2)N1

- C-C: O=C1CC[CH]N1 + [CH]1CC1, 393
- C-H: O=C1[CH]CC(C2CC2)N1 + [H] (hydrogen atom), 400
- C-H: O=C1C[CH]C(C2CC2)N1 + [H] (hydrogen atom), 412
- C-H: O=C1CC[C](C2CC2)N1 + [H] (hydrogen atom), 385
- C-H: O=C1CCC([C]2CC2)N1 + [H] (hydrogen atom), 451
- C-H: O=C1CCC(C2[CH]C2)N1 + [H] (hydrogen atom), 456
- N-H: O=C1CCC(C2CC2)[N]1 + [H] (hydrogen atom), 455